# Dumbbell cut from potassium bromide, K18Br18, heated, 1.5 ps at each temperature, calculated

temperature (K),bonds left from before heating,pieces,outcome
300,100%,1,holds its shape
700,97%,1,bends but holds
1100,89%,1,bends but holds
1600,73%,1,rearranges
2200,53%,1,loses its order

---

# Giraffe cut from germanium, Ge78H98, heated, 1.5 ps at each temperature

temperature (K): 300, 700, 1100, 1600, 2200
bonds left from before heating: 100%, 100%, 100%, 99%, 96%
pieces: 1, 1, 1, 1, 1
outcome: holds its shape, holds its shape, holds its shape, holds its shape, holds its shape

---

# Horse cut from table salt, Na29Cl29, heated, 1.5 ps at each temperature

temperature (K)  bonds left from before heating  pieces  outcome
300              98%                             1       bends but holds
700              94%                             1       holds its shape
1100             72%                             1       rearranges
1600             43%                             1       loses its order
2200             30%                             1       loses its order

Relaxed (Å):
Na (-10.16, 1.34, -1.61); Cl (-10.64, -1.37, -7.08); Na (-10.47, -2.60, -4.80); Cl (-8.09, -3.00, -3.65); Na (-8.21, -2.85, -0.97); Na (-8.28, -1.22, -7.99); Cl (-10.93, -0.47, -3.38); Na (-8.09, -0.31, -3.38); Cl (-8.33, -0.25, -0.60); Cl (-7.50, 0.41, -6.20); Na (-10.14, 0.88, -5.56); Cl (-8.83, 2.44, -3.60); Na (-6.40, 2.14, -4.56); Na (-5.38, -2.72, -3.23); Cl (-5.67, -3.04, -0.57); Cl (-5.41, 0.14, -3.11); Na (-5.63, -0.33, -0.36); Cl (-2.80, -2.83, -3.18); Na (-2.93, -2.92, -0.43); Na (-2.72, -0.18, -2.73); Cl (-3.05, -0.21, -0.07); Na (-0.08, -2.68, -2.79); Cl (-0.35, -3.04, -0.12); Cl (-0.17, 0.06, -2.77); Na (-0.30, -0.31, -0.04); Cl (2.50, -2.81, -2.78); Na (2.43, -2.82, -0.08); Na (2.54, -0.14, -2.42); Cl (2.24, -0.16, 0.25); Na (6.19, -2.25, -7.78); Cl (5.53, -2.29, -5.29); Na (5.27, -2.58, -2.59); Cl (5.01, -2.83, 0.12); Cl (6.29, 0.33, -8.06); Na (5.83, 0.50, -5.34); Cl (5.18, 0.20, -2.54); Na (4.96, 0.09, 0.33); Cl (5.83, 3.15, -4.75); Na (5.74, 2.87, -2.10); Cl (5.24, 2.78, 0.44); Cl (8.75, -2.75, -7.50); Na (8.20, -2.50, -4.91); Cl (7.99, -2.71, -2.32); Na (7.73, -2.87, 0.38); Cl (9.47, -3.03, 2.28); Na (11.48, -2.32, 3.85); Na (8.75, -0.17, -7.49); Cl (8.65, 0.27, -4.88); Na (8.07, -0.02, -2.02); Cl (7.58, -0.20, 0.61); Na (8.85, -0.46, 2.99); Cl (10.00, -0.73, 5.34); Na (8.35, 2.85, -4.35); Cl (8.44, 2.67, -1.80); Na (7.88, 2.48, 0.88); Cl (13.36, -0.63, 3.41); Cl (9.62, 2.14, 2.78); Na (11.57, 1.04, 4.18)

---

# Snake cut from cubic boron nitride, B11H40N11

Root-mean-square spreads of the atoms along three axes (Å): as cut 4.9 × 1.6 × 1.2, relaxed 3.5 × 1.8 × 1.2

Energy released: 2.3 eV, ±2%

---

# Spider cut from germanium, Ge21H26, heated, 1.5 ps at each temperature

| temperature (K) | bonds left from before heating | pieces | outcome |
| --- | --- | --- | --- |
| 300 | 100% | 1 | holds its shape |
| 700 | 100% | 1 | holds its shape |
| 1100 | 100% | 1 | holds its shape |
| 1600 | 100% | 1 | holds its shape |
| 2200 | 100% | 1 | holds its shape |

---

# Stick-man cut from zinc oxide, Zn14O14, heated, 1.5 ps at each temperature

| temperature (K) | bonds left from before heating | pieces | outcome |
| --- | --- | --- | --- |
| 300 | 97% | 1 | bends but holds |
| 700 | 92% | 1 | bends but holds |
| 1100 | 86% | 1 | bends but holds |
| 1600 | 84% | 1 | rearranges |
| 2200 | 84% | 1 | rearranges |